# Conformers (calculated, gas phase, atoms numbered as in the SMILES, hydrogens last, ±0.4 kJ/mol)

## O=C[C@@H]1CCCC[C@@H]2CCC[C@@H](O)CC[C@H]21

{"conformer": "1", "shape": "O1-C2-C3-C4 109°; C11-C12-O13-H35 175°", "delta_e_kj_per_mol": 0.0}
{"conformer": "2", "shape": "O1-C2-C3-C4 122°; C11-C12-O13-H35 -60°", "delta_e_kj_per_mol": 1.6}
{"conformer": "3", "shape": "O1-C2-C3-C4 122°; C11-C12-O13-H35 173°", "delta_e_kj_per_mol": 2.4}
{"conformer": "4", "shape": "O1-C2-C3-C4 109°; C11-C12-O13-H35 173°", "delta_e_kj_per_mol": 7.7}

## O=C[C@@H]1CCCC[C@@H]2CCC[C@H](O)CC[C@@H]21

{"conformer": "1", "shape": "O1-C2-C3-C4 136°; C11-C12-O13-H35 -175°", "delta_e_kj_per_mol": 0.0}
{"conformer": "2", "shape": "O1-C2-C3-C4 7°; C11-C12-O13-H35 -74°", "delta_e_kj_per_mol": 1.8}
{"conformer": "3", "shape": "O1-C2-C3-C4 134°; C11-C12-O13-H35 173°", "delta_e_kj_per_mol": 6.6}
{"conformer": "4", "shape": "O1-C2-C3-C4 -142°; C11-C12-O13-H35 64°", "delta_e_kj_per_mol": 7.2}
{"conformer": "5", "shape": "O1-C2-C3-C4 11°; C11-C12-O13-H35 170°", "delta_e_kj_per_mol": 8.9}

## O=C[C@@H]1CCCC[C@@H]2CCC[C@H](O)CC[C@H]21

{"conformer": "1", "shape": "O1-C2-C3-C4 -110°; C11-C12-O13-H35 172°", "delta_e_kj_per_mol": 0.0}
{"conformer": "2", "shape": "O1-C2-C3-C4 27°; C11-C12-O13-H35 48°", "delta_e_kj_per_mol": 6.2}
{"conformer": "3", "shape": "O1-C2-C3-C4 -107°; C11-C12-O13-H35 62°", "delta_e_kj_per_mol": 6.5}
{"conformer": "4", "shape": "O1-C2-C3-C4 142°; C11-C12-O13-H35 58°", "delta_e_kj_per_mol": 9.4}
{"conformer": "5", "shape": "O1-C2-C3-C4 143°; C11-C12-O13-H35 -66°", "delta_e_kj_per_mol": 10.7}

## NCSSCc1ccco1

{"conformer": "1", "shape": "H11-N1-C2-S3 56°; N1-C2-S3-S4 47°; C2-S3-S4-C5 86°; S3-S4-C5-C6 -57°; S4-C5-C6-C7 114°", "delta_e_kj_per_mol": 0.0}
{"conformer": "2", "shape": "H11-N1-C2-S3 63°; N1-C2-S3-S4 -50°; C2-S3-S4-C5 -84°; S3-S4-C5-C6 64°; S4-C5-C6-C7 76°", "delta_e_kj_per_mol": 6.3}
{"conformer": "3", "shape": "H11-N1-C2-S3 62°; N1-C2-S3-S4 177°; C2-S3-S4-C5 90°; S3-S4-C5-C6 -57°; S4-C5-C6-C7 106°", "delta_e_kj_per_mol": 7.1}
{"conformer": "4", "shape": "H11-N1-C2-S3 62°; N1-C2-S3-S4 -58°; C2-S3-S4-C5 -87°; S3-S4-C5-C6 173°; S4-C5-C6-C7 96°", "delta_e_kj_per_mol": 10.9}
{"conformer": "5", "shape": "H11-N1-C2-S3 58°; N1-C2-S3-S4 59°; C2-S3-S4-C5 86°; S3-S4-C5-C6 174°; S4-C5-C6-C7 99°", "delta_e_kj_per_mol": 11.8}

## NCCC(=O)c1cccc(N)c1

{"conformer": "1", "shape": "H13-N1-C2-C3 73°; N1-C2-C3-C4 -68°; C2-C3-C4-O5 0°; C3-C4-C6-C7 -5°; C9-C10-N11-H22 -159°", "delta_e_kj_per_mol": 0.0}
{"conformer": "2", "shape": "H13-N1-C2-C3 73°; N1-C2-C3-C4 -68°; C2-C3-C4-O5 -1°; C3-C4-C6-C7 176°; C9-C10-N11-H22 26°", "delta_e_kj_per_mol": 2.2}
{"conformer": "3", "shape": "H13-N1-C2-C3 58°; N1-C2-C3-C4 66°; C2-C3-C4-O5 3°; C3-C4-C6-C7 -178°; C9-C10-N11-H22 -156°", "delta_e_kj_per_mol": 5.6}
{"conformer": "4", "shape": "H13-N1-C2-C3 174°; N1-C2-C3-C4 -177°; C2-C3-C4-O5 1°; C3-C4-C6-C7 -3°; C9-C10-N11-H22 -159°", "delta_e_kj_per_mol": 6.5}
{"conformer": "5", "shape": "H13-N1-C2-C3 -57°; N1-C2-C3-C4 -62°; C2-C3-C4-O5 94°; C3-C4-C6-C7 -3°; C9-C10-N11-H22 -159°", "delta_e_kj_per_mol": 7.5}

## CCNc1c(F)cc(OC[C@@H](CO)C(F)F)cc1S(N)(=O)=O

{"conformer": "1", "shape": "C1-C2-N3-C4 -174°; C2-N3-C4-C5 -12°; C7-C8-O9-C10 0°; C8-O9-C10-C11 179°; O9-C10-C11-C12 64°; hydrogen bond N3-H···O21 2.05 Å", "delta_e_kj_per_mol": 0.0}
{"conformer": "2", "shape": "C1-C2-N3-C4 68°; C2-N3-C4-C5 69°; C7-C8-O9-C10 178°; C8-O9-C10-C11 -179°; O9-C10-C11-C12 -60°", "delta_e_kj_per_mol": 8.1}
{"conformer": "3", "shape": "C1-C2-N3-C4 58°; C2-N3-C4-C5 29°; C7-C8-O9-C10 89°; C8-O9-C10-C11 -177°; O9-C10-C11-C12 54°; hydrogen bond N3-H···O21 1.98 Å", "delta_e_kj_per_mol": 15.2}
{"conformer": "4", "shape": "C1-C2-N3-C4 178°; C2-N3-C4-C5 -71°; C7-C8-O9-C10 179°; C8-O9-C10-C11 -180°; O9-C10-C11-C12 65°", "delta_e_kj_per_mol": 15.5}
{"conformer": "5", "shape": "C1-C2-N3-C4 56°; C2-N3-C4-C5 32°; C7-C8-O9-C10 73°; C8-O9-C10-C11 -158°; O9-C10-C11-C12 -34°; hydrogen bond N3-H···O22 1.99 Å", "delta_e_kj_per_mol": 20.4}